Geometry and vibrations (calculated, gas phase, Å, at the energy minimum)

NC(=O)n1c(C=O)ccc1SCc1nc(Br)c[nH]1, C10H9BrN4O2S:

27
NC(=O)n1c(C=O)ccc1SCc1nc(Br)c[nH]1
N -0.3745 -2.6342 2.2148
C -0.1784 -1.9231 1.1016
O 0.5606 -2.2473 0.1943
N -0.9544 -0.7081 1.0170
C -1.1069 0.2585 2.0220
C -1.0776 0.1396 3.4613
O -1.0158 -0.8688 4.1489
C -1.5117 1.4330 1.4140
C -1.6578 1.1948 0.0411
C -1.3043 -0.1187 -0.1884
S -1.4109 -1.0007 -1.6932
C -0.6086 0.1867 -2.8000
C 0.7786 0.5434 -2.3861
N 1.3920 1.6478 -2.7638
C 2.6275 1.5577 -2.1933
Br 3.9130 2.8916 -2.4188
C 2.7648 0.4101 -1.4638
N 1.5623 -0.2375 -1.6063
H -0.7840 -2.1947 3.0382
H 0.2637 -3.4001 2.3402
H -1.1645 1.1239 3.9441
H -1.7275 2.3463 1.9431
H -2.0141 1.8807 -0.7068
H -1.1969 1.0950 -2.9023
H -0.6125 -0.3213 -3.7659
H 3.5751 0.0208 -0.8777
H 1.2628 -1.0757 -1.1143

Vibrational wavenumbers, cm⁻¹: 14, 33, 58, 80, 100, 108, 131, 168, 173, 197, 212, 249, 293, 298, 322, 349, 363, 390, 452, 494, 524, 552, 579, 627, 635, 663, 675, 705, 712, 719, 756, 769, 774, 798, 806, 808, 897, 911, 967, 968, 1009, 1014, 1060, 1124, 1156, 1178, 1190, 1208, 1214, 1262, 1283, 1286, 1369, 1389, 1390, 1400, 1442, 1459, 1470, 1491, 1524, 1561, 1588, 1670, 1708, 1789, 2991, 3060, 3125, 3244, 3267, 3294, 3341, 3447, 3667
Zero-point energy: 120.1 kcal/mol
Entropy at 298.15 K (vibrations below 60 cm^-1 counted as 60): 548.7 J/(mol K)
Rotational constants (GHz): 0.524, 0.152, 0.140

Cc1ccc(O[C@@H](O)S(=O)(=O)N[C@@]23CCCC[C@H]2CCC3)nn1, C15H23N3O4S:

46
Cc1ccc(O[C@@H](O)S(=O)(=O)N[C@@]23CCCC[C@H]2CCC3)nn1
C 5.5795 -1.7343 1.4797
C 4.1189 -1.8191 1.7969
C 3.6677 -2.1203 3.0986
C 2.3230 -2.1822 3.3231
C 1.5032 -1.9333 2.2124
O 0.1650 -2.0109 2.4251
C -0.6848 -1.6253 1.3624
O -1.8459 -2.3464 1.4027
S -1.0741 0.1426 1.6291
O 0.1486 0.8113 1.9244
O -2.1606 0.1045 2.5655
N -1.6748 0.7141 0.2525
C -0.9228 1.2462 -0.9109
C -0.0184 0.1908 -1.5329
C -0.8459 -0.9541 -2.1259
C -1.8964 -0.4610 -3.1215
C -2.8163 0.5921 -2.5002
C -1.9666 1.7158 -1.9361
C -2.6301 2.9140 -1.2600
C -1.4947 3.5453 -0.4124
C -0.2915 2.5849 -0.5288
N 1.9542 -1.6535 1.0136
N 3.2799 -1.5985 0.7986
H 6.0773 -2.6796 1.6948
H 6.0613 -0.9619 2.0786
H 5.7077 -1.4979 0.4278
H 4.3796 -2.2938 3.8934
H 1.8854 -2.4020 4.2848
H -0.1917 -1.7626 0.4075
H -2.3661 -2.0076 2.1450
H -2.6433 0.4669 0.1239
H 0.7117 -0.1805 -0.8102
H 0.5516 0.6738 -2.3313
H -0.1798 -1.6700 -2.6087
H -1.3593 -1.4974 -1.3278
H -1.3927 -0.0168 -3.9852
H -2.4797 -1.3039 -3.4935
H -3.5096 0.9847 -3.2460
H -3.4363 0.1334 -1.7220
H -1.3612 2.1000 -2.7653
H -3.0458 3.6059 -1.9908
H -3.4540 2.5900 -0.6220
H -1.8028 3.6399 0.6266
H -1.2354 4.5422 -0.7642
H 0.3636 2.8856 -1.3487
H 0.3026 2.5292 0.3774

Vibrational wavenumbers, cm⁻¹: 19, 27, 40, 50, 71, 84, 117, 126, 128, 142, 164, 185, 205, 222, 234, 261, 285, 310, 319, 329, 344, 354, 367, 390, 420, 440, 445, 467, 488, 500, 521, 528, 540, 566, 590, 607, 634, 647, 665, 749, 758, 777, 793, 804, 824, 846, 848, 858, 873, 893, 918, 937, 945, 962, 997, 998, 1016, 1023, 1035, 1048, 1064, 1066, 1077, 1081, 1108, 1118, 1122, 1134, 1164, 1168, 1178, 1182, 1195, 1217, 1235, 1246, 1266, 1273, 1286, 1292, 1298, 1303, 1326, 1333, 1338, 1346, 1353, 1367, 1374, 1380, 1382, 1389, 1402, 1409, 1416, 1428, 1457, 1481, 1492, 1494, 1496, 1496, 1499, 1502, 1508, 1514, 1522, 1606, 1648, 3002, 3013, 3023, 3030, 3035, 3046, 3049, 3054, 3070, 3072, 3079, 3081, 3087, 3096, 3111, 3119, 3154, 3156, 3177, 3194, 3223, 3605, 3724
Zero-point energy: 241.5 kcal/mol
Entropy at 298.15 K (vibrations below 60 cm^-1 counted as 60): 633.9 J/(mol K)
Rotational constants (GHz): 0.422, 0.157, 0.147